Calculated conformers (isolated molecules, atoms numbered as in the SMILES, hydrogens last, ±0.1 kcal/mol)

CC(=O)[C@@H]1N[C@]2(CC=O)C[C@H](NCc3ncc[nH]3)C[C@H]12:

conformer: shape | ΔE (kcal/mol)
1: C1-C2-C4-N5 -175°; N5-C6-C7-C8 162°; C6-C7-C8-O9 -4°; C10-C11-N12-C13 174°; C11-N12-C13-C14 178°; hydrogen bond N12-H···O3 2.12 Å; hydrogen bond N18-H···O3 2.03 Å | 0.00
2: C1-C2-C4-N5 -175°; N5-C6-C7-C8 -67°; C6-C7-C8-O9 -111°; C10-C11-N12-C13 -180°; C11-N12-C13-C14 86° | 0.74
3: C1-C2-C4-N5 -34°; N5-C6-C7-C8 164°; C6-C7-C8-O9 -1°; C10-C11-N12-C13 81°; C11-N12-C13-C14 -179° | 1.49
4: C1-C2-C4-N5 -35°; N5-C6-C7-C8 163°; C6-C7-C8-O9 -2°; C10-C11-N12-C13 80°; C11-N12-C13-C14 56° | 2.02
5: C1-C2-C4-N5 -176°; N5-C6-C7-C8 167°; C6-C7-C8-O9 -5°; C10-C11-N12-C13 171°; C11-N12-C13-C14 176° | 2.41

CC(=O)[C@@H]1N[C@@]23CNCCCC[C@@H]2CNC[C@H]3N1[Si](C)(C)C:

1: C1-C2-C4-N5 -77°; C17-N18-Si19-C20 46°; N5 on C6 axial; C7 on C6 equatorial; C12 on C13 axial; N18 on C17 equatorial | 0.00
2: C1-C2-C4-N5 -47°; C17-N18-Si19-C20 40°; N5 on C6 axial; C7 on C6 equatorial; C12 on C13 axial; N18 on C17 equatorial | 1.30
3: C1-C2-C4-N5 -135°; C17-N18-Si19-C20 -139°; N5 on C6 axial; C7 on C6 equatorial; C12 on C13 axial; N18 on C17 equatorial | 1.51
4: C1-C2-C4-N5 45°; C17-N18-Si19-C20 -25°; N5 on C6 axial; C7 on C6 equatorial; C12 on C13 axial; N18 on C17 equatorial | 1.76
5: C1-C2-C4-N5 53°; C17-N18-Si19-C20 -30°; N5 on C6 axial; C7 on C6 equatorial; C12 on C13 axial; N18 on C17 equatorial | 2.28

CC(=O)[C@@H]1N[C@@]23CNCCCC[C@H]2CNC[C@@H]3N1[Si](C)(C)C:

1: C1-C2-C4-N5 73°; C17-N18-Si19-C20 -77°; hydrogen bond N5-H···N8 2.17 Å | 0.00
2: C1-C2-C4-N5 -70°; C17-N18-Si19-C20 163°; hydrogen bond N5-H···N8 2.20 Å | 0.20
3: C1-C2-C4-N5 -54°; C17-N18-Si19-C20 40° | 0.53
4: C1-C2-C4-N5 63°; C17-N18-Si19-C20 168° | 3.37

CC(=O)[C@@H]1N[C@]23CNCCCC[C@@H]2CNC[C@@H]3N1[Si](C)(C)C:

1: C1-C2-C4-N5 66°; C17-N18-Si19-C20 -173° | 0.00
2: C1-C2-C4-N5 -37°; C17-N18-Si19-C20 176°; hydrogen bond N5-H···N8 2.15 Å | 1.40
3: C1-C2-C4-N5 -142°; C17-N18-Si19-C20 7°; hydrogen bond N5-H···O3 2.16 Å; hydrogen bond N15-H···O3 2.26 Å | 5.50
4: C1-C2-C4-N5 64°; C17-N18-Si19-C20 71° | 5.61

CC(=O)[C@@H]1N[C@@H]2[C@@H]([C@H](N)C[C@@H]1C(C)C)[C@@H](F)O[C@H]2Br:

1: C1-C2-C4-N5 -31°; C7-C8-N9-H28 -169°; C10-C11-C12-C13 -74° | 0.00
2: C1-C2-C4-N5 -15°; C7-C8-N9-H28 -76°; C10-C11-C12-C13 61° | 0.92
3: C1-C2-C4-N5 -152°; C7-C8-N9-H28 -74°; C10-C11-C12-C13 -84° | 1.63
4: C1-C2-C4-N5 179°; C7-C8-N9-H28 -59°; C10-C11-C12-C13 -171° | 1.79
5: C1-C2-C4-N5 -22°; C7-C8-N9-H28 -76°; C10-C11-C12-C13 63° | 2.12

CC(=O)[C@@H]1N[C@@H]2[C@@H]([C@H](N)C[C@H]1C(C)C)[C@@H](F)O[C@H]2Br:

1: C1-C2-C4-N5 60°; C7-C8-N9-H28 -178°; C10-C11-C12-C13 58° | 0.00
2: C1-C2-C4-N5 61°; C7-C8-N9-H28 58°; C10-C11-C12-C13 56° | 1.99
3: C1-C2-C4-N5 176°; C7-C8-N9-H28 -66°; C10-C11-C12-C13 -61° | 2.41
4: C1-C2-C4-N5 60°; C7-C8-N9-H28 62°; C10-C11-C12-C13 -159° | 3.74